Computed conformers (gas phase, atoms numbered as in the SMILES, hydrogens last, from a machine-learned potential, ±0.004 eV):

FC(F)[C@@]12CCCC[C@@H]1N[C@H]1NCCCC[C@@H]12:

conformer	shape	energy above the lowest (eV)
1	F1-C2-C4-C5 -65°; C2 on C4 axial; C17 on C4 equatorial; N10 on C9 axial	0.000
2	F1-C2-C4-C5 177°; C2 on C4 axial; C17 on C4 equatorial; N10 on C9 axial	0.034
3	F1-C2-C4-C5 61°	0.152
4	F1-C2-C4-C5 59°	0.154
5	F1-C2-C4-C5 178°	0.193

FC(F)[C@@]12CCCC[C@H]1N[C@@H]1NCCCC[C@H]12:

conformer	shape	energy above the lowest (eV)
1	F1-C2-C4-C5 54°; C2 on C4 axial; C17 on C4 equatorial; N10 on C9 equatorial	0.000
2	F1-C2-C4-C5 46°; C2 on C4 axial; C17 on C4 equatorial; N10 on C9 equatorial	0.057
3	F1-C2-C4-C5 -74°; C2 on C4 axial; C17 on C4 equatorial; N10 on C9 equatorial	0.083
4	F1-C2-C4-C5 50°; C2 on C4 axial; C17 on C4 equatorial; N10 on C9 equatorial	0.140
5	F1-C2-C4-C5 171°; C2 on C4 axial; C17 on C4 equatorial; N10 on C9 equatorial	0.174

FC(F)[C@@]12CCS[C@@H]1CN[C@H](Cl)C2:

conformer	shape	energy above the lowest (eV)
1	F1-C2-C4-C5 174°	0.000
2	F1-C2-C4-C5 -68°	0.043
3	F1-C2-C4-C5 59°	0.088
4	F1-C2-C4-C5 -177°	0.098
5	F1-C2-C4-C5 -177°	0.241

FC(F)[C@@]12CCS[C@H]1CN[C@@H](Cl)C2:

conformer	shape	energy above the lowest (eV)
1	F1-C2-C4-C5 -41°; C2 on C4 axial; C5 on C4 equatorial; S7 on C8 equatorial; Cl12 on C11 axial	0.000
2	F1-C2-C4-C5 -166°; C2 on C4 axial; C5 on C4 equatorial; S7 on C8 equatorial; Cl12 on C11 axial	0.092
3	F1-C2-C4-C5 -12°; C2 on C4 axial; C5 on C4 equatorial; S7 on C8 equatorial; Cl12 on C11 axial	0.158
4	F1-C2-C4-C5 -46°; C2 on C4 axial; C5 on C4 equatorial; S7 on C8 equatorial; Cl12 on C11 axial	0.211
5	F1-C2-C4-C5 60°	0.238

FC(F)[C@@]12CCS[C@H]1CN[C@H](Cl)C2:

conformer	shape	energy above the lowest (eV)
1	F1-C2-C4-C5 64°; C2 on C4 axial; C5 on C4 equatorial; S7 on C8 equatorial; Cl12 on C11 equatorial	0.000
2	F1-C2-C4-C5 60°	0.015
3	F1-C2-C4-C5 -179°; C2 on C4 axial; C5 on C4 equatorial; S7 on C8 equatorial; Cl12 on C11 equatorial	0.034
4	F1-C2-C4-C5 -11°; C2 on C4 axial; C5 on C4 equatorial; S7 on C8 equatorial; Cl12 on C11 equatorial	0.110
5	F1-C2-C4-C5 -48°; C2 on C4 axial; C5 on C4 equatorial; S7 on C8 equatorial; Cl12 on C11 equatorial	0.186

FC(F)[C@@]12CCSC[C@@H](CCCc3ccccc3)[C@H]1CC2:

conformer	shape	energy above the lowest (eV)
1	F1-C2-C4-C5 55°; C8-C9-C10-C11 -62°; C9-C10-C11-C12 -173°; C10-C11-C12-C13 65°; C11-C12-C13-C14 74°	0.000
2	F1-C2-C4-C5 -63°; C8-C9-C10-C11 -61°; C9-C10-C11-C12 -60°; C10-C11-C12-C13 -57°; C11-C12-C13-C14 108°	0.027
3	F1-C2-C4-C5 172°; C8-C9-C10-C11 -152°; C9-C10-C11-C12 76°; C10-C11-C12-C13 -175°; C11-C12-C13-C14 80°	0.070
4	F1-C2-C4-C5 -59°; C8-C9-C10-C11 -61°; C9-C10-C11-C12 96°; C10-C11-C12-C13 -177°; C11-C12-C13-C14 -90°	0.078
5	F1-C2-C4-C5 -60°; C8-C9-C10-C11 -156°; C9-C10-C11-C12 55°; C10-C11-C12-C13 -92°; C11-C12-C13-C14 119°	0.092